Conformers, calculated (isolated molecules, atoms numbered as in the SMILES, hydrogens last, machine-learned potential, ±0.4 kJ/mol)

COP(=O)(OC)O[C@H]1C[C@H](Br)CO1:

conformer,shape,ΔE (kJ/mol)
1,C1-O2-P3-O4 50°; O2-P3-O5-C6 175°; O2-P3-O7-C8 -98°; P3-O7-C8-C9 103°,0.0
2,C1-O2-P3-O4 -49°; O2-P3-O5-C6 63°; O2-P3-O7-C8 166°; P3-O7-C8-C9 -72°,0.6
3,C1-O2-P3-O4 178°; O2-P3-O5-C6 -84°; O2-P3-O7-C8 158°; P3-O7-C8-C9 -77°,2.1
4,C1-O2-P3-O4 -43°; O2-P3-O5-C6 82°; O2-P3-O7-C8 -170°; P3-O7-C8-C9 89°,2.7
5,C1-O2-P3-O4 -47°; O2-P3-O5-C6 -54°; O2-P3-O7-C8 -171°; P3-O7-C8-C9 94°,3.1

COP(=O)(OC)O[C@H]1C[C@@H](Br)CO1:

conformer,shape,ΔE (kJ/mol)
1,C1-O2-P3-O4 58°; O2-P3-O5-C6 164°; O2-P3-O7-C8 -152°; P3-O7-C8-C9 162°,0.0
2,C1-O2-P3-O4 -44°; O2-P3-O5-C6 80°; O2-P3-O7-C8 -167°; P3-O7-C8-C9 84°,2.2
3,C1-O2-P3-O4 178°; O2-P3-O5-C6 -178°; O2-P3-O7-C8 88°; P3-O7-C8-C9 90°,2.6
4,C1-O2-P3-O4 46°; O2-P3-O5-C6 -78°; O2-P3-O7-C8 156°; P3-O7-C8-C9 89°,3.4
5,C1-O2-P3-O4 -175°; O2-P3-O5-C6 84°; O2-P3-O7-C8 -166°; P3-O7-C8-C9 85°,8.0

C=Cc1ccc2ccc(C(=O)O)nc2c1:

conformer,shape,ΔE (kJ/mol)
1,C1-C2-C3-C4 -2°; C8-C9-C10-O11 0°; C9-C10-O12-H23 0°; hydrogen bond O12-H···N13 1.98 Å,0.0
2,C1-C2-C3-C4 -161°; C8-C9-C10-O11 0°; C9-C10-O12-H23 0°; hydrogen bond O12-H···N13 1.98 Å,3.0
3,C1-C2-C3-C4 0°; C8-C9-C10-O11 1°; C9-C10-O12-H23 -180°,16.0

CN(C)COCOCOc1ccccc1:

conformer,shape,ΔE (kJ/mol)
1,C1-N2-C4-O5 71°; N2-C4-O5-C6 66°; C4-O5-C6-O7 63°; O5-C6-O7-C8 62°; C6-O7-C8-O9 -87°,0.0
2,C1-N2-C4-O5 -70°; N2-C4-O5-C6 -66°; C4-O5-C6-O7 -70°; O5-C6-O7-C8 159°; C6-O7-C8-O9 -66°,0.3
3,C1-N2-C4-O5 -62°; N2-C4-O5-C6 179°; C4-O5-C6-O7 72°; O5-C6-O7-C8 67°; C6-O7-C8-O9 70°,6.2
4,C1-N2-C4-O5 66°; N2-C4-O5-C6 -174°; C4-O5-C6-O7 74°; O5-C6-O7-C8 69°; C6-O7-C8-O9 168°,8.3
5,C1-N2-C4-O5 -165°; N2-C4-O5-C6 -171°; C4-O5-C6-O7 -63°; O5-C6-O7-C8 -64°; C6-O7-C8-O9 84°,9.2

C#CC[C@H]1NC(=O)[C@@H]1c1ccc(Cl)cc1:

conformer,shape,ΔE (kJ/mol)
1,C2-C3-C4-N5 -172°; C6-C8-C9-C10 -147°,0.0
2,C2-C3-C4-N5 67°; C6-C8-C9-C10 -150°,1.3
3,C2-C3-C4-N5 66°; C6-C8-C9-C10 -36°,1.5
4,C2-C3-C4-N5 -53°; C6-C8-C9-C10 134°,3.5

O=[N+]([O-])c1ccc(C[P@H][SiH3])cc1:

conformer,shape,ΔE (kJ/mol)
1,O1-N2-C4-C5 -180°; C6-C7-C8-P9 -101°; C7-C8-P9-Si10 42°,0.0
2,O1-N2-C4-C5 180°; C6-C7-C8-P9 -72°; C7-C8-P9-Si10 -69°,1.5
3,O1-N2-C4-C5 0°; C6-C7-C8-P9 77°; C7-C8-P9-Si10 164°,3.2